Conformers, computed (isolated molecules, atoms numbered as in the SMILES, hydrogens last, from a machine-learned potential, ±0.4 kJ/mol):

CCOC(=O)/C=C\CC(C)=O

conformer	shape	ΔE (kJ/mol)
1	C1-C2-O3-C4 -180°; C2-O3-C4-O5 0°; O3-C4-C6-C7 177°; C6-C7-C8-C9 -172°; C7-C8-C9-C10 -179°	0.00
2	C1-C2-O3-C4 -180°; C2-O3-C4-O5 1°; O3-C4-C6-C7 -178°; C6-C7-C8-C9 -70°; C7-C8-C9-C10 157°	1.02
3	C1-C2-O3-C4 -82°; C2-O3-C4-O5 -2°; O3-C4-C6-C7 -179°; C6-C7-C8-C9 68°; C7-C8-C9-C10 -157°	1.18
4	C1-C2-O3-C4 -178°; C2-O3-C4-O5 0°; O3-C4-C6-C7 -168°; C6-C7-C8-C9 -105°; C7-C8-C9-C10 91°	1.86

CCOC(=O)/C=C\CCO

conformer	shape	ΔE (kJ/mol)
1	C1-C2-O3-C4 84°; C2-O3-C4-O5 1°; O3-C4-C6-C7 162°; C6-C7-C8-C9 95°; C7-C8-C9-O10 -59°; hydrogen bond O10-H···O5 1.98 Å	0.00
2	C1-C2-O3-C4 -82°; C2-O3-C4-O5 -1°; O3-C4-C6-C7 -170°; C6-C7-C8-C9 -86°; C7-C8-C9-O10 180°	8.23
3	C1-C2-O3-C4 179°; C2-O3-C4-O5 1°; O3-C4-C6-C7 167°; C6-C7-C8-C9 96°; C7-C8-C9-O10 61°	8.87
4	C1-C2-O3-C4 82°; C2-O3-C4-O5 2°; O3-C4-C6-C7 168°; C6-C7-C8-C9 96°; C7-C8-C9-O10 61°	9.27
5	C1-C2-O3-C4 84°; C2-O3-C4-O5 1°; O3-C4-C6-C7 -170°; C6-C7-C8-C9 -94°; C7-C8-C9-O10 -62°	9.37

CCOC(=O)/C=C/COC

conformer	shape	ΔE (kJ/mol)
1	C1-C2-O3-C4 83°; C2-O3-C4-O5 1°; O3-C4-C6-C7 -179°; C6-C7-C8-O9 1°; C7-C8-O9-C10 179°	0.00
2	C1-C2-O3-C4 180°; C2-O3-C4-O5 1°; O3-C4-C6-C7 179°; C6-C7-C8-O9 -8°; C7-C8-O9-C10 -82°	2.71
3	C1-C2-O3-C4 -180°; C2-O3-C4-O5 0°; O3-C4-C6-C7 0°; C6-C7-C8-O9 0°; C7-C8-O9-C10 180°	2.79
4	C1-C2-O3-C4 83°; C2-O3-C4-O5 1°; O3-C4-C6-C7 180°; C6-C7-C8-O9 -8°; C7-C8-O9-C10 -83°	3.04
5	C1-C2-O3-C4 83°; C2-O3-C4-O5 1°; O3-C4-C6-C7 -179°; C6-C7-C8-O9 9°; C7-C8-O9-C10 82°	3.10

CCOC(=O)/C=C\COC

conformer	shape	ΔE (kJ/mol)
1	C1-C2-O3-C4 177°; C2-O3-C4-O5 -1°; O3-C4-C6-C7 178°; C6-C7-C8-O9 -179°; C7-C8-O9-C10 179°	0.00
2	C1-C2-O3-C4 -82°; C2-O3-C4-O5 -1°; O3-C4-C6-C7 -179°; C6-C7-C8-O9 179°; C7-C8-O9-C10 -179°	0.33
3	C1-C2-O3-C4 -180°; C2-O3-C4-O5 0°; O3-C4-C6-C7 -172°; C6-C7-C8-O9 165°; C7-C8-O9-C10 -74°	4.54
4	C1-C2-O3-C4 177°; C2-O3-C4-O5 0°; O3-C4-C6-C7 -174°; C6-C7-C8-O9 167°; C7-C8-O9-C10 -76°	4.60

CCOC(=O)/C=C/[Si](C)(C)C

conformer	shape	ΔE (kJ/mol)
1	C1-C2-O3-C4 -180°; C2-O3-C4-O5 0°; O3-C4-C6-C7 179°; C6-C7-Si8-C9 -3°	0.00
2	C1-C2-O3-C4 82°; C2-O3-C4-O5 0°; O3-C4-C6-C7 -179°; C6-C7-Si8-C9 123°	0.30
3	C1-C2-O3-C4 -179°; C2-O3-C4-O5 1°; O3-C4-C6-C7 3°; C6-C7-Si8-C9 125°	2.40
4	C1-C2-O3-C4 83°; C2-O3-C4-O5 1°; O3-C4-C6-C7 -179°; C6-C7-Si8-C9 61°	5.14
5	C1-C2-O3-C4 -180°; C2-O3-C4-O5 0°; O3-C4-C6-C7 0°; C6-C7-Si8-C9 179°	7.25

CCOC(=O)/C=C/c1ccc(C#N)cc1

conformer	shape	ΔE (kJ/mol)
1	C1-C2-O3-C4 179°; C2-O3-C4-O5 0°; O3-C4-C6-C7 -180°; C6-C7-C8-C9 5°	0.00
2	C1-C2-O3-C4 179°; C2-O3-C4-O5 0°; O3-C4-C6-C7 -1°; C6-C7-C8-C9 176°	2.89
3	C1-C2-O3-C4 83°; C2-O3-C4-O5 2°; O3-C4-C6-C7 3°; C6-C7-C8-C9 10°	3.48